Reaction thermochemistry (computed, isolated molecules, 298.15 K, machine-learned potential, ±3 kJ/mol)

reaction: type | heat of reaction (kJ/mol)
C=C(COC=CCO)C1CO1 + hydrogen ([H][H]) ⇌ CC(COC=CCO)C1CO1: hydrogenation of the C=C bond | -129
C=C(COC=CCO)C1CO1 + hydrogen chloride (Cl) ⇌ C=C(COCC(Cl)CO)C1CO1: addition of hydrogen chloride to the C=C bond | -57
C=C(COC=CCO)C1CO1 + bromine (BrBr) ⇌ C=C(COC(Br)C(Br)CO)C1CO1: addition of bromine to the C=C bond | -125
C=C(COC=CCO)C1CO1 + hydrogen ([H][H]) ⇌ C=C(COCCCO)C1CO1: hydrogenation of the C=C bond | -112
C=C(COC=CCO)C1CO1 + methane (C) ⇌ vinyloxirane (C=CC1CO1) + CCOC=CCO: exchange of groups with methane | 14
C=C(COC=CCO)C1CO1 + water (O) ⇌ OCC=COCC(CO)C1CO1: addition of water to the C=C bond | -36
C=C(COC=CCO)C1CO1 ⇌ C=C(COC=CC=O)C1CO1 + hydrogen ([H][H]): loss of hydrogen from the alcohol | 49
C=C(COC=CCO)C1CO1 + 1,3-butadiene (C=CC=C) ⇌ C=C(COC1CC=CCC1CO)C1CO1: Diels-Alder reaction with 1,3-butadiene | -166
C=C(COC=CCO)[N+](=O)[O-] + hydrogen bromide (Br) ⇌ C=C(COCC(Br)CO)[N+](=O)[O-]: addition of hydrogen bromide to the C=C bond | -61
C=C(COC=CCO)[N+](=O)[O-] + 1,3-butadiene (C=CC=C) ⇌ C=C(COC1CC=CCC1CO)[N+](=O)[O-]: Diels-Alder reaction with 1,3-butadiene | -167
C=C(COC=CCO)[N+](=O)[O-] + chlorine (ClCl) ⇌ C=C(COC=CC(O)Cl)[N+](=O)[O-] + hydrogen chloride (Cl): chlorination of a saturated carbon | -137
C=C(COC=CCO)[N+](=O)[O-] + 1,3-butadiene (C=CC=C) ⇌ O=[N+]([O-])C1(COC=CCO)CC=CCC1: Diels-Alder reaction with 1,3-butadiene | -183
C=C(COC=CCO)[N+](=O)[O-] + methane (C) ⇌ C=C[N+](=O)[O-] + CCOC=CCO: exchange of groups with methane | 15
C=C(COC=CCO)[N+](=O)[O-] + 3 hydrogen ([H][H]) ⇌ C=C(N)COC=CCO + 2 water (O): reduction of the nitro group with hydrogen | -469
C=C(COC=CCO)[N+](=O)[O-] ⇌ C=C(COC=CC=O)[N+](=O)[O-] + hydrogen ([H][H]): loss of hydrogen from the alcohol | 58
C=C(COC=CCO)[N+](=O)[O-] + bromine (BrBr) ⇌ O=[N+]([O-])C(Br)(CBr)COC=CCO: addition of bromine to the C=C bond | -93
C=C(COC=CCOC)c1ccc(Cl)cc1 + methane (C) ⇌ C=C(COC=CC)c1ccc(Cl)cc1 + dimethyl ether (COC): exchange of groups with methane | 25
C=C(COC=CCOC)c1ccc(Cl)cc1 + 1,3-butadiene (C=CC=C) ⇌ C=C(COC1CC=CCC1COC)c1ccc(Cl)cc1: Diels-Alder reaction with 1,3-butadiene | -161
C=C(COC=CCOC)c1ccc(Cl)cc1 + hydrogen ([H][H]) ⇌ COCC=COCC(C)c1ccc(Cl)cc1: hydrogenation of the C=C bond | -119
C=C(COC=CCOC)c1ccc(Cl)cc1 + hydrogen chloride (Cl) ⇌ C=C(COCC(Cl)COC)c1ccc(Cl)cc1: addition of hydrogen chloride to the C=C bond | -50
C=C(COC=CCOC)c1ccc(Cl)cc1 + bromine (BrBr) ⇌ C=C(COC(Br)C(Br)COC)c1ccc(Cl)cc1: addition of bromine to the C=C bond | -120
C=C(COC=CCOC)c1ccc(Cl)cc1 + chlorine (ClCl) ⇌ C=C(c1ccc(Cl)cc1)C(Cl)OC=CCOC + hydrogen chloride (Cl): chlorination of a saturated carbon | -123
C=C(COC=CCOC)c1ccc(Cl)cc1 + chlorine (ClCl) ⇌ C=C(COC=CCOC)c1ccc(Cl)c(Cl)c1 + hydrogen chloride (Cl): chlorination of the aromatic ring | -112
C=C(COC=CCOC)c1ccc(Cl)cc1 + chlorine (ClCl) ⇌ C=C(COC=CCOC)c1ccc(Cl)cc1Cl + hydrogen chloride (Cl): chlorination of the aromatic ring | -112
C=C(COC=CCOC)c1ccc(N)cc1 + nitric acid (O[N+](=O)[O-]) ⇌ C=C(COC=CCOC)c1ccc(N)cc1[N+](=O)[O-] + water (O): nitration of the aromatic ring with nitric acid | -115
C=C(COC=CCOC)c1ccc(N)cc1 + methane (C) ⇌ C=CCOC=CCOC + Cc1ccc(N)cc1: exchange of groups with methane | 30
C=C(COC=CCOC)c1ccc(N)cc1 + hydrogen ([H][H]) ⇌ C=C(COCCCOC)c1ccc(N)cc1: hydrogenation of the C=C bond | -117
C=C(COC=CCOC)c1ccc(N)cc1 + 1,3-butadiene (C=CC=C) ⇌ COCC=COCC1(c2ccc(N)cc2)CC=CCC1: Diels-Alder reaction with 1,3-butadiene | -153
C=C(COC=CCOC)c1ccc(N)cc1 + 1,3-butadiene (C=CC=C) ⇌ C=C(COC1CC=CCC1COC)c1ccc(N)cc1: Diels-Alder reaction with 1,3-butadiene | -164
C=C(COC=CCOC)c1ccc(N)cc1 + water (O) ⇌ C=C(COC(O)CCOC)c1ccc(N)cc1: addition of water to the C=C bond | -84
C=C(COC=CCOC)c1ccc(N)cc1 + chlorine (ClCl) ⇌ C=C(COC=CCOC)c1ccc(N)c(Cl)c1 + hydrogen chloride (Cl): chlorination of the aromatic ring | -127
C=C(COC=CCOC)c1ccc(N)cc1 + hydrogen bromide (Br) ⇌ C=C(COCC(Br)COC)c1ccc(N)cc1: addition of hydrogen bromide to the C=C bond | -63
C=C(COC=CCOC)c1ccncc1 + water (O) ⇌ C=C(COCC(O)COC)c1ccncc1: addition of water to the C=C bond | -45
C=C(COC=CCOC)c1ccncc1 + 1,3-butadiene (C=CC=C) ⇌ C=C(COC1CC=CCC1COC)c1ccncc1: Diels-Alder reaction with 1,3-butadiene | -170
C=C(COC=CCOC)c1ccncc1 + methane (C) ⇌ C=CCOC=CCOC + Cc1ccncc1: exchange of groups with methane | 26
C=C(COC=CCOC)c1ccncc1 + chlorine (ClCl) ⇌ C=C(COC=CCOCCl)c1ccncc1 + hydrogen chloride (Cl): chlorination of a saturated carbon | -126
C=C(COC=CCOC)c1ccncc1 + 1,3-butadiene (C=CC=C) ⇌ COCC=COCC1(c2ccncc2)CC=CCC1: Diels-Alder reaction with 1,3-butadiene | -159
C=C(COC=CCOC)c1ccncc1 + nitric acid (O[N+](=O)[O-]) ⇌ C=C(COC=CCOC)c1ccncc1[N+](=O)[O-] + water (O): nitration of the aromatic ring with nitric acid | -103
C=C(COC=CCOC)c1ccncc1 + nitric acid (O[N+](=O)[O-]) ⇌ C=C(COC=CCOC)c1ccnc([N+](=O)[O-])c1 + water (O): nitration of the aromatic ring with nitric acid | -119
C=C(COC=CCOC)c1ccncc1 + methane (C) ⇌ C=C(C)c1ccncc1 + COC=CCOC: exchange of groups with methane | 16
C=C(COC=CCl)c1ccc(C)cc1 + methane (C) ⇌ C=CCOC=CCl + Cc1ccc(C)cc1: exchange of groups with methane | 29
C=C(COC=CCl)c1ccc(C)cc1 + chlorine (ClCl) ⇌ C=C(COC=CCl)c1ccc(C)c(Cl)c1 + hydrogen chloride (Cl): chlorination of the aromatic ring | -124
C=C(COC=CCl)c1ccc(C)cc1 + 1,3-butadiene (C=CC=C) ⇌ C=C(COC1CC=CCC1Cl)c1ccc(C)cc1: Diels-Alder reaction with 1,3-butadiene | -179
C=C(COC=CCl)c1ccc(C)cc1 + water (O) ⇌ Cc1ccc(C(C)(O)COC=CCl)cc1: addition of water to the C=C bond | -53
C=C(COC=CCl)c1ccc(C)cc1 + hydrogen bromide (Br) ⇌ Cc1ccc(C(CBr)COC=CCl)cc1: addition of hydrogen bromide to the C=C bond | -61
C=C(COC=CCl)c1ccc(C)cc1 + hydrogen ([H][H]) ⇌ Cc1ccc(C(C)COC=CCl)cc1: hydrogenation of the C=C bond | -120
C=C(COC=CCl)c1ccc(C)cc1 + hydrogen ([H][H]) ⇌ C=C(COCCCl)c1ccc(C)cc1: hydrogenation of the C=C bond | -120
C=C(COC=CCl)c1ccc(C)cc1 + 1,3-butadiene (C=CC=C) ⇌ Cc1ccc(C2(COC=CCl)CC=CCC2)cc1: Diels-Alder reaction with 1,3-butadiene | -158
C=C(COC=CF)C(F)(F)F + hydrogen ([H][H]) ⇌ C=C(COCCF)C(F)(F)F: hydrogenation of the C=C bond | -128
C=C(COC=CF)C(F)(F)F + water (O) ⇌ OCC(COC=CF)C(F)(F)F: addition of water to the C=C bond | -39
C=C(COC=CF)C(F)(F)F + methane (C) ⇌ C=C(C)C(F)(F)F + COC=CF: exchange of groups with methane | 11
C=C(COC=CF)C(F)(F)F + 1,3-butadiene (C=CC=C) ⇌ C=C(COC1CC=CCC1F)C(F)(F)F: Diels-Alder reaction with 1,3-butadiene | -190
C=C(COC=CF)C(F)(F)F + hydrogen chloride (Cl) ⇌ CC(Cl)(COC=CF)C(F)(F)F: addition of hydrogen chloride to the C=C bond | -63
C=C(COC=CF)C(F)(F)F + hydrogen chloride (Cl) ⇌ C=C(COCC(F)Cl)C(F)(F)F: addition of hydrogen chloride to the C=C bond | -70
C=C(COC=CF)C(F)(F)F + chlorine (ClCl) ⇌ C=C(C(Cl)OC=CF)C(F)(F)F + hydrogen chloride (Cl): chlorination of a saturated carbon | -120
C=C(COC=CF)C(F)(F)F + water (O) ⇌ C=C(COC(O)CF)C(F)(F)F: addition of water to the C=C bond | -80
C=C(COC=CF)S(C)=O + hydrogen bromide (Br) ⇌ CS(=O)C(C)(Br)COC=CF: addition of hydrogen bromide to the C=C bond | -75
C=C(COC=CF)S(C)=O + water (O) ⇌ CS(=O)C(C)(O)COC=CF: addition of water to the C=C bond | -75
C=C(COC=CF)S(C)=O + chlorine (ClCl) ⇌ C=C(C(Cl)OC=CF)S(C)=O + hydrogen chloride (Cl): chlorination of a saturated carbon | -127
C=C(COC=CF)S(C)=O + hydrogen ([H][H]) ⇌ C=C(COCCF)S(C)=O: hydrogenation of the C=C bond | -129
C=C(COC=CF)S(C)=O + hydrogen chloride (Cl) ⇌ C=C(COC(Cl)CF)S(C)=O: addition of hydrogen chloride to the C=C bond | -80
C=C(COC=CF)S(C)=O + methane (C) ⇌ C=C(C)S(C)=O + COC=CF: exchange of groups with methane | 13
C=C(COC=CF)S(C)=O + 1,3-butadiene (C=CC=C) ⇌ C=C(COC1CC=CCC1F)S(C)=O: Diels-Alder reaction with 1,3-butadiene | -191
C=C(COC=CF)S(C)=O + methane (C) ⇌ C=CS(C)=O + CCOC=CF: exchange of groups with methane | 16